Calculated tautomers (isolated molecules, 298.15 K, ±2 kJ/mol):

tautomer A: tautomer B; ΔH (A to B) (kJ/mol); ΔG (A to B) (kJ/mol)
C#CCOC(=O)CC(=O)O: C#CCOC(=O)C=C(O)O; 30.0; 32.9
C#CCOC(=O)CC(=O)O: C#CCOC(O)=CC(=O)O; 35.1; 38.8
C=CCC1CCCC1=O: C=CCC1=C(O)CCC1; 42.9; 44.4
C=CCC1CCCC1=O: C=CCC1CCC=C1O; 49.9; 50.6
CC(=O)n1cccn1: C=C(O)n1cccn1; 76.3; 78.1
NNc1cc(S(N)(=O)=O)cc(C(N)=O)c1N: N=C(O)C1C=C(S(N)(=O)=O)C=C(NN)C1=N; 170.2; 168.4
NNc1cc(S(N)(=O)=O)cc(C(N)=O)c1N: N=C1C(NN)=CC(S(N)(=O)=O)=CC1C(N)=O; 119.2; 115.4
NNc1cc(S(N)(=O)=O)cc(C(N)=O)c1N: N=C(O)c1cc(S(N)(=O)=O)cc(NN)c1N; 61.4; 61.8
CC(=O)NC1CCN(C2CC2)C1: CC(O)=NC1CCN(C2CC2)C1; 40.2; 47.2
CC(=O)NC1CCN(C2CC2)C1: C=C(O)NC1CCN(C2CC2)C1; 105.6; 109.8
CC(=O)CNC(=O)CC1CC1: CC(O)=CN=C(O)CC1CC1; 72.5; 78.8
CC(=O)CNC(=O)CC1CC1: CC(=O)CN=C(O)CC1CC1; 57.0; 62.6
CC(=O)CNC(=O)CC1CC1: CC(O)=CNC(=O)CC1CC1; 23.9; 31.7
CC(=O)CNC(=O)CC1CC1: C=C(O)CNC(=O)CC1CC1; 42.8; 50.0